Reaction enthalpies from bond strengths (computed, isolated molecules, 298.15 K, bond dissociation enthalpies in kJ/mol, ±2 kJ/mol)

C#CCC(=O)CF + CCl → C#CCC + O=C(Cl)CF: ΔH -29 kJ/mol
  broken: C-C in C#CCC(=O)CF 301, C-Cl in CCl 350
  formed: C-C in C#CCC 330, C-Cl in O=C(Cl)CF 350

CNC(=O)OC + OO → COC(=O)NCO + O: ΔH -284 kJ/mol
  broken: C-H in CNC(=O)OC 393, O-O in OO 210
  formed: C-O in COC(=O)NCO 391, H-O in O 496

O=C(O)CO[N+](=O)[O-] + Br → O=[N+]([O-])OCBr + O=CO: ΔH 43 kJ/mol
  broken: C-C in O=C(O)CO[N+](=O)[O-] 373, Br-H in Br 365
  formed: C-Br in O=[N+]([O-])OCBr 283, C-H in O=CO 412

CC(=O)NC(C)C#N + Br → CC(Br)C#N + CC(N)=O: ΔH 12 kJ/mol
  broken: C-N in CC(=O)NC(C)C#N 356, Br-H in Br 365
  formed: C-Br in CC(Br)C#N 242, N-H in CC(N)=O 467